Electron affinities of radicals, computed (gas phase, 298.15 K, from a machine-learned potential, ±2 kJ/mol)

radical	anion	electron affinity (kJ/mol)
[CH2]C(=O)NC1CC(F)C(=O)O1	[CH2-]C(=O)NC1CC(F)C(=O)O1	216
CC(=O)NC1C[C](F)C(=O)O1	CC(=O)NC1C[C-](F)C(=O)O1	202
[CH2]C(=O)NC1CC(N(C)C)OC1=O	[CH2-]C(=O)NC1CC(N(C)C)OC1=O	181
CC(=O)[N]C1CC(N(C)C)OC1=O	CC(=O)[N-]C1CC(N(C)C)OC1=O	298
CC(=O)N[C]1CC(N(C)C)OC1=O	CC(=O)N[C-]1CC(N(C)C)OC1=O	167